# Isomers of C7H10F3O3P, calculated (isolated molecules, 298.15 K, ±0.2 kcal/mol)

isomer: enthalpy above the lowest of these (kcal/mol)
CP(C)[C@H]1COC(=O)[C@@H]1OC(F)(F)F: 0.0
CP(C)[C@H]1COC(=O)[C@H]1OC(F)(F)F: 1.9